Deprotonation enthalpies, computed (gas phase, 298.15 K, from a machine-learned potential, ±0.7 kcal/mol)

**Cc1ccc(S(=O)(=O)NC(=O)O)cc1O**

| ion formed | atom | deprotonation enthalpy (kcal/mol) |
| --- | --- | --- |
| Cc1ccc(S(=O)(=O)NC(=O)[O-])cc1O | O | 323.5 |
| Cc1ccc(S(=O)(=O)[N-]C(=O)O)cc1O | N | 323.8 |
| Cc1ccc(S(=O)(=O)NC(=O)O)cc1[O-] | O | 328.0 |

**Cc1ccc(S(C)(=O)=O)c(C(N)=O)c1OC(F)(F)F**

| ion formed | atom | deprotonation enthalpy (kcal/mol) |
| --- | --- | --- |
| Cc1ccc(S(C)(=O)=O)c(C([NH-])=O)c1OC(F)(F)F | N | 344.4 |
| [CH2-]S(=O)(=O)c1ccc(C)c(OC(F)(F)F)c1C(N)=O | C | 352.1 |

**Cc1ccc(SCc2ccccc2)c(C=CS(C)(=O)=O)c1**

| ion formed | atom | deprotonation enthalpy (kcal/mol) |
| --- | --- | --- |
| [CH2-]S(=O)(=O)C=Cc1cc(C)ccc1SCc1ccccc1 | C | 360.9 |

**Cc1ccc2[nH]ccc2c1C(=O)Nc1cccc2c1CCCN2**

| ion formed | atom | deprotonation enthalpy (kcal/mol) |
| --- | --- | --- |
| Cc1ccc2[n-]ccc2c1C(=O)Nc1cccc2c1CCCN2 | N | 339.1 |
| Cc1ccc2[nH]ccc2c1C(=O)[N-]c1cccc2c1CCCN2 | N | 347.4 |
| Cc1ccc2[nH]ccc2c1C(=O)Nc1cccc2c1CCC[N-]2 | N | 361.5 |